## Computed conformers (gas phase, atoms numbered as in the SMILES, hydrogens last, ±0.004 eV)

### CS[C@@H]1CN[C@@](/C=C\C(C)(C)C)(NC(C)=O)S1

| conformer | shape | ΔE (eV) |
| --- | --- | --- |
| 1 | C1-S2-C3-C4 62°; N5-C6-C7-C8 172°; C7-C8-C9-C10 155°; N5-C6-N13-C14 -54°; C6-N13-C14-C15 177°; hydrogen bond N5-H···O16 2.18 Å | 0.000 |
| 2 | C1-S2-C3-C4 -79°; N5-C6-C7-C8 42°; C7-C8-C9-C10 -82°; N5-C6-N13-C14 52°; C6-N13-C14-C15 173°; hydrogen bond N5-H···O16 2.03 Å | 0.013 |
| 3 | C1-S2-C3-C4 -176°; N5-C6-C7-C8 168°; C7-C8-C9-C10 28°; N5-C6-N13-C14 56°; C6-N13-C14-C15 174°; hydrogen bond N5-H···O16 2.11 Å | 0.018 |
| 4 | C1-S2-C3-C4 -74°; N5-C6-C7-C8 48°; C7-C8-C9-C10 30°; N5-C6-N13-C14 177°; C6-N13-C14-C15 173° | 0.020 |
| 5 | C1-S2-C3-C4 -78°; N5-C6-C7-C8 170°; C7-C8-C9-C10 146°; N5-C6-N13-C14 54°; C6-N13-C14-C15 177°; hydrogen bond N5-H···O16 2.09 Å | 0.047 |

### CS[C@@H]1CN[C@](/C=C/C(C)(C)C)(NC(C)=O)S1

| conformer | shape | ΔE (eV) |
| --- | --- | --- |
| 1 | C1-S2-C3-C4 -71°; N5-C6-C7-C8 -138°; C7-C8-C9-C10 121°; N5-C6-N13-C14 50°; C6-N13-C14-C15 -179°; hydrogen bond N5-H···O16 2.16 Å | 0.000 |
| 2 | C1-S2-C3-C4 -79°; N5-C6-C7-C8 -18°; C7-C8-C9-C10 -120°; N5-C6-N13-C14 -48°; C6-N13-C14-C15 -179°; hydrogen bond N5-H···O16 2.06 Å | 0.015 |
| 3 | C1-S2-C3-C4 64°; N5-C6-C7-C8 6°; C7-C8-C9-C10 119°; N5-C6-N13-C14 52°; C6-N13-C14-C15 179°; hydrogen bond N5-H···O16 2.14 Å | 0.022 |
| 4 | C1-S2-C3-C4 -176°; N5-C6-C7-C8 17°; C7-C8-C9-C10 122°; N5-C6-N13-C14 52°; C6-N13-C14-C15 -176°; hydrogen bond N5-H···O16 2.19 Å | 0.031 |
| 5 | C1-S2-C3-C4 -74°; N5-C6-C7-C8 -12°; C7-C8-C9-C10 120°; N5-C6-N13-C14 75°; C6-N13-C14-C15 178° | 0.081 |